Computed bond strengths (isolated molecules, 298.15 K, machine-learned potential, ±0.018 eV)

**C=C(C)CCF**

bond: radicals formed, bond dissociation enthalpy (eV)
C-F: [CH2]CC(=C)C + [F], 4.879
C-H: [CH]=C(C)CCF + [H], 4.856
C-H: C=C(C)C[CH]F + [H], 4.299
C-C: C=[C]CCF + [CH3], 4.298
C-C: C=[C]C + [CH2]CF, 4.273
C-H: [CH2]C(=C)CCF + [H], 3.830
C-H: C=C(C)[CH]CF + [H], 3.797
C-C: [CH2]C(=C)C + [CH2]F, 3.387

**C=CC(C)F**

C-H: [CH]=CC(C)F + [H], 4.828
C-H: C=[C]C(C)F + [H], 4.752
C-H: [CH2]C(F)C=C + [H], 4.473
C-C: [CH]=C + C[CH]F, 4.371
C-F: C=C[CH]C + [F], 4.309
C-H: C=C[C](C)F + [H], 3.595
C-C: C=C[CH]F + [CH3], 3.337